# Geometry, calculated (isolated molecules, Å, at the energy minimum)

21
C5H13N3
H 0.89 2.31 -1.51
H 0.99 -3.29 1.15
H -1.09 2.26 -0.04
H 0.47 0.74 -2.19
C 0.52 -0.66 0.22
H -1.60 1.97 -1.70
C 0.43 1.35 -1.28
C 1.21 0.64 -0.18
H -0.35 -2.45 1.58
N -0.88 -0.44 0.62
H 2.23 0.42 -0.50
H 1.39 -0.73 2.04
H -0.87 0.16 1.44
N 1.28 -1.34 1.24
H 0.47 -1.32 -0.66
C -1.03 1.54 -0.87
H 1.28 1.28 0.71
H -1.69 -0.47 -1.28
C -1.64 0.22 -0.43
N 0.65 -2.53 1.72
H -2.67 0.36 -0.08
SMILES: NN[C@@H]1CCCCN1